Computed conformers of CC(=O)NCC(C)(C)[C@]1(NCNO)C[C@H](S(N)(=O)=O)CO1 (isolated molecules, atoms numbered as in the SMILES, hydrogens last, ±0.4 kJ/mol)

conformer	shape	relative energy (kJ/mol)
1	C1-C2-N4-C5 -175°; C2-N4-C5-C6 -101°; N4-C5-C6-C7 -179°; C5-C6-C9-N10 -156°; C6-C9-N10-C11 -86°; hydrogen bond N4-H···O19 2.11 Å	0.00
2	C1-C2-N4-C5 179°; C2-N4-C5-C6 101°; N4-C5-C6-C7 99°; C5-C6-C9-N10 -159°; C6-C9-N10-C11 -62°; hydrogen bond N17-H···O3 2.05 Å	2.89
3	C1-C2-N4-C5 -177°; C2-N4-C5-C6 -163°; N4-C5-C6-C7 68°; C5-C6-C9-N10 74°; C6-C9-N10-C11 176°; hydrogen bond N4-H···N10 2.04 Å	3.19
4	C1-C2-N4-C5 -176°; C2-N4-C5-C6 111°; N4-C5-C6-C7 -161°; C5-C6-C9-N10 -168°; C6-C9-N10-C11 169°; hydrogen bond N4-H···O21 2.17 Å	10.79
5	C1-C2-N4-C5 -174°; C2-N4-C5-C6 -99°; N4-C5-C6-C7 168°; C5-C6-C9-N10 -166°; C6-C9-N10-C11 170°; hydrogen bond N4-H···O18 2.10 Å	15.44